# Geometry (computed, isolated molecules, Å, at the energy minimum)

## CC(=O)Nc1nn(B(O)O)nc1CO[C@@H]1[C@@H](O)C[C@@H]1S(N)(=O)=O, C9H16BN5O7S

39
CC(=O)Nc1nn(B(O)O)nc1CO[C@@H]1[C@@H](O)C[C@@H]1S(N)(=O)=O
C 0.281 -0.468 -3.513
C 0.802 0.092 -2.220
O 1.667 -0.441 -1.558
N 0.196 1.263 -1.815
C 0.588 1.997 -0.702
N 0.573 3.318 -0.753
N 0.937 3.700 0.478
B 1.053 5.119 0.877
O 1.429 5.413 2.134
O 0.777 6.074 -0.029
N 1.181 2.690 1.312
C 0.970 1.591 0.603
C 1.077 0.244 1.220
O -0.193 -0.387 1.067
C -0.159 -1.725 1.472
C 0.653 -2.761 0.669
O 1.918 -3.138 1.138
C -0.531 -3.742 0.818
C -1.439 -2.548 1.203
S -2.409 -1.995 -0.168
N -2.930 -0.547 0.389
O -3.569 -2.821 -0.277
O -1.540 -1.853 -1.298
H -0.079 0.308 -4.185
H 1.077 -1.030 -3.990
H -0.541 -1.143 -3.278
H -0.353 1.766 -2.491
H 1.588 4.616 2.649
H 0.535 5.694 -0.877
H 1.314 0.360 2.280
H 1.846 -0.348 0.728
H 0.095 -1.801 2.539
H 0.776 -2.429 -0.358
H 1.821 -3.522 2.012
H -0.816 -4.319 -0.057
H -0.403 -4.410 1.669
H -2.133 -2.671 2.029
H -3.831 -0.317 -0.005
H -2.226 0.172 0.289

Rotational constants (GHz): 0.411, 0.137, 0.134

## CC(=O)Nc1nn(B(O)O)nc1CO[C@@H]1[C@H](O)C[C@@H]1S(N)(=O)=O, C9H16BN5O7S

39
CC(=O)Nc1nn(B(O)O)nc1CO[C@@H]1[C@H](O)C[C@@H]1S(N)(=O)=O
C 2.354 -1.977 -1.998
C 0.918 -1.553 -1.859
O 0.428 -0.633 -2.483
N 0.207 -2.271 -0.932
C -1.099 -1.997 -0.550
N -1.915 -2.986 -0.228
N -3.039 -2.371 0.161
B -4.240 -3.103 0.616
O -5.324 -2.404 0.994
O -4.212 -4.448 0.640
N -2.981 -1.039 0.105
C -1.765 -0.763 -0.339
C -1.287 0.632 -0.518
O 0.022 0.699 0.040
C 0.845 1.672 -0.524
C 2.372 1.392 -0.406
O 2.743 0.364 0.470
C 2.572 2.834 0.126
C 1.044 3.015 0.243
S 0.402 3.039 1.886
N 0.961 1.614 2.530
O 1.053 4.072 2.627
O -1.022 2.998 1.778
H 2.478 -3.052 -1.883
H 2.928 -1.477 -1.217
H 2.719 -1.667 -2.972
H 0.617 -3.105 -0.551
H -5.178 -1.457 0.919
H -3.367 -4.787 0.332
H -1.238 0.871 -1.581
H -1.959 1.323 -0.007
H 0.566 1.859 -1.562
H 2.845 1.172 -1.359
H 2.332 0.558 1.321
H 3.023 3.516 -0.590
H 3.118 2.893 1.066
H 0.606 3.902 -0.211
H 0.264 0.888 2.418
H 1.206 1.774 3.499

Rotational constants (GHz): 0.373, 0.152, 0.119

## CC(=O)Nc1nn(B(O)O)nc1CO[C@@H]1[C@H](O)C[C@H]1S(N)(=O)=O, C9H16BN5O7S

39
CC(=O)Nc1nn(B(O)O)nc1CO[C@@H]1[C@H](O)C[C@H]1S(N)(=O)=O
C -1.936 -2.672 -1.078
C -0.561 -2.103 -1.258
O -0.005 -2.072 -2.348
N 0.088 -1.599 -0.164
C -0.391 -1.388 1.118
N -1.243 -2.168 1.759
N -1.386 -1.572 2.956
B -2.271 -2.104 4.014
O -2.976 -3.223 3.773
O -2.348 -1.451 5.187
N -0.659 -0.464 3.112
C -0.017 -0.315 1.966
C 0.870 0.841 1.670
O 0.186 1.703 0.755
C 0.966 2.251 -0.268
C 0.281 3.433 -0.984
O -1.119 3.278 -0.988
C 0.846 2.904 -2.313
C 1.007 1.528 -1.637
S 2.445 0.572 -1.974
N 2.031 -0.203 -3.338
O 2.569 -0.347 -0.865
O 3.553 1.422 -2.273
H -2.581 -1.973 -0.549
H -1.887 -3.579 -0.479
H -2.339 -2.893 -2.060
H 1.008 -1.212 -0.369
H -2.802 -3.568 2.893
H -1.786 -0.671 5.196
H 1.806 0.499 1.228
H 1.082 1.379 2.594
H 1.970 2.519 0.072
H 0.572 4.435 -0.667
H -1.381 3.015 -0.100
H 1.813 3.338 -2.557
H 0.170 2.956 -3.160
H 0.139 0.884 -1.765
H 1.458 -1.029 -3.158
H 2.830 -0.353 -3.936

Rotational constants (GHz): 0.408, 0.147, 0.127